## Electron affinities of radicals (calculated, isolated molecules, 298.15 K, ±0.02 eV)

radical: anion; electron affinity (eV)
[NH]c1ccc(N)o1: [NH-]c1ccc(N)o1; 0.844
[NH]Cc1ccc(Cc2ccccc2)o1: [NH-]Cc1ccc(Cc2ccccc2)o1; 1.033
[NH]c1ccc(C2CC2)o1: [NH-]c1ccc(C2CC2)o1; 1.175
[NH]c1ccc(-c2ccccc2)o1: [NH-]c1ccc(-c2ccccc2)o1; 1.600
[NH]c1ccc(C=O)o1: [NH-]c1ccc(C=O)o1; 2.258
[O]c1ccc(C(=O)O)o1: O=C(O)c1ccc([O-])o1; 2.713
[O]C(=O)c1ccc(C2CC2)o1: O=C([O-])c1ccc(C2CC2)o1; 3.619
[O]C(=O)c1ccc(O)o1: O=C([O-])c1ccc(O)o1; 3.679
[O]C(=O)c1ccc(F)o1: O=C([O-])c1ccc(F)o1; 3.842
[O]C(=O)c1ccc(C(F)(F)F)o1: O=C([O-])c1ccc(C(F)(F)F)o1; 4.083
[O]C(=O)c1ccc([N+](=O)[O-])o1: O=C([O-])c1ccc([N+](=O)[O-])o1; 4.330